# Calculated heats of reaction (isolated molecules, 298.15 K, from a machine-learned potential, ±4 kJ/mol)

reaction: type | reaction enthalpy (kJ/mol)
- CCC(NC(=O)c1ccccc1)C(N)=O + ClCl -> NC(=O)C(CCCl)NC(=O)c1ccccc1 + Cl: chlorination of a saturated carbon | -120.7